Distorted molecules: calculated positions (Å), displacements from the relaxed shape (Å), forces (eV/Å, ±0.009) and work on the way back, half of force times distance (eV); atoms in the order of the SMILES, hydrogens last

**CC[C@H](CC=O)c1cccs1**

Positions:
C1 -2.172 -1.067 -0.249
C2 -1.504 -0.069 0.683
C3 0.026 -0.150 0.648
C4 0.643 0.772 1.696
C5 0.491 0.286 3.112
O6 0.037 -0.788 3.425
C7 0.574 0.142 -0.718
C8 1.269 -0.696 -1.543
C9 1.628 -0.096 -2.784
C10 1.196 1.194 -2.879
S11 0.353 1.680 -1.468
H12 -3.256 -0.985 -0.196
H13 -1.898 -2.088 0.022
H14 -1.870 -0.903 -1.284
H15 -1.835 -0.243 1.707
H16 -1.804 0.949 0.416
H17 0.316 -1.175 0.892
H18 1.718 0.897 1.527
H19 0.254 1.700 1.641
H20 0.851 0.986 3.888
H21 1.510 -1.713 -1.269
H22 2.178 -0.598 -3.564
H23 1.326 1.884 -3.695

Displacements:
C1 0.000 0.000 0.000
C2 0.000 0.000 0.000
C3 0.000 0.000 0.000
C4 0.000 0.000 0.000
C5 0.000 0.000 0.000
O6 0.000 0.000 0.000
C7 0.000 0.000 0.000
C8 0.000 0.000 0.000
C9 0.000 0.000 0.000
C10 0.000 0.000 0.000
S11 0.000 0.000 0.000
H12 0.000 0.000 0.000
H13 0.000 0.000 0.000
H14 0.000 0.000 0.000
H15 0.000 0.000 0.000
H16 0.000 0.000 0.000
H17 0.000 0.000 0.000
H18 0.000 0.000 0.000
H19 0.033 -0.080 0.005
H20 0.000 0.000 0.000
H21 0.000 0.000 0.000
H22 0.000 0.000 0.000
H23 0.000 0.000 0.000

Forces:
C1 0.017 0.015 -0.029
C2 -0.019 0.025 0.020
C3 0.030 -0.071 -0.010
C4 1.333 -3.090 0.218
C5 0.025 -0.098 -0.005
O6 0.012 0.031 0.010
C7 -0.013 -0.006 0.015
C8 0.019 -0.037 -0.001
C9 -0.006 0.005 0.011
C10 0.000 0.028 -0.012
S11 0.000 -0.010 -0.013
H12 -0.003 -0.005 0.004
H13 0.000 0.002 0.000
H14 -0.008 -0.005 0.024
H15 0.007 -0.003 -0.004
H16 -0.006 -0.002 -0.006
H17 -0.003 -0.014 -0.013
H18 0.021 -0.076 0.008
H19 -1.395 3.302 -0.219
H20 -0.011 -0.001 0.006
H21 -0.005 0.024 -0.004
H22 0.004 -0.001 -0.005
H23 0.000 -0.011 0.007

Work:
C1 0.000
C2 0.000
C3 0.000
C4 0.000
C5 0.000
O6 0.000
C7 0.000
C8 0.000
C9 0.000
C10 0.000
S11 0.000
H12 0.000
H13 0.000
H14 0.000
H15 0.000
H16 0.000
H17 0.000
H18 0.000
H19 0.156
H20 0.000
H21 0.000
H22 0.000
H23 0.000

Sum of the work: 0.156 eV. Energy above the relaxed shape: 0.144 eV

**O=C1NC(=O)[C@@H](CCO)[C@H]1[SiH3]**

Positions:
O1 -0.834 -0.138 3.412
C2 -0.744 0.058 2.320
N3 -1.910 0.161 1.410
C4 -1.540 -0.114 0.089
O5 -2.461 -0.140 -0.778
C6 -0.206 -0.639 -0.034
C7 0.748 -0.192 -1.180
C8 0.148 -0.587 -2.589
O9 -0.910 0.209 -3.184
C10 0.476 -0.318 1.315
Si11 1.550 1.192 1.535
H12 -2.709 0.353 1.779
H13 -0.245 -1.746 -0.216
H14 1.776 -0.381 -1.100
H15 0.755 0.961 -1.222
H16 0.054 -1.587 -2.519
H17 0.956 -0.330 -3.375
H18 -1.642 0.101 -2.400
H19 1.041 -1.175 1.784
H20 0.806 2.450 1.065
H21 1.935 1.380 3.018
H22 2.680 1.183 0.844

Displacements:
O1 -0.038 -0.016 -0.051
C2 0.001 0.222 0.059
N3 -0.073 0.148 -0.009
C4 0.021 0.050 0.004
O5 -0.089 -0.130 0.024
C6 -0.088 -0.003 -0.005
C7 0.072 -0.104 0.034
C8 -0.066 -0.038 0.005
O9 -0.050 0.017 -0.064
C10 0.013 0.041 -0.062
Si11 -0.005 0.008 -0.030
H12 0.047 0.112 0.017
H13 -0.043 -0.025 -0.058
H14 0.067 0.040 -0.021
H15 0.069 -0.043 -0.021
H16 0.075 0.034 0.041
H17 -0.080 0.090 -0.080
H18 -0.051 -0.026 0.092
H19 -0.002 0.021 0.019
H20 0.011 0.085 -0.050
H21 0.026 0.068 0.032
H22 -0.093 0.153 0.095

Forces:
O1 -0.352 -0.274 8.945
C2 -0.204 -1.937 -10.665
N3 9.658 -1.067 -2.420
C4 -6.377 0.173 -0.659
O5 2.653 0.345 1.134
C6 4.436 -0.954 0.098
C7 -4.032 3.886 -1.932
C8 3.524 4.771 -1.953
O9 -1.989 -1.692 4.676
C10 -0.737 -0.042 2.124
Si11 -2.594 1.714 2.178
H12 -6.436 1.463 2.007
H13 -0.542 0.743 0.667
H14 1.201 -1.303 0.459
H15 -0.153 -1.326 0.280
H16 -1.258 -3.534 -0.479
H17 -0.711 -0.974 1.414
H18 1.662 0.643 -2.770
H19 -0.800 0.752 -0.431
H20 0.235 -0.805 0.377
H21 -0.488 -0.322 -0.996
H22 3.303 -0.260 -2.052

Work:
O1 0.219
C2 0.530
N3 0.421
C4 0.064
O5 0.127
C6 0.194
C7 0.380
C8 0.212
O9 0.114
C10 0.071
Si11 0.019
H12 0.052
H13 0.017
H14 -0.009
H15 -0.020
H16 0.117
H17 0.072
H18 0.178
H19 -0.005
H20 0.042
H21 0.033
H22 0.271

Sum of the work: 3.100 eV. Energy above the relaxed shape: 3.180 eV

**CC(=O)C/C=C/C=C\C=C\F**

Positions:
C1 -3.322 0.594 -0.204
C2 -2.635 1.433 -1.200
O3 -3.024 2.539 -1.511
C4 -1.381 0.849 -1.804
C5 -0.190 1.175 -0.997
C6 0.534 0.281 -0.327
C7 1.654 0.568 0.503
C8 2.421 -0.282 1.169
C9 2.253 -1.719 1.170
C10 3.113 -2.526 1.855
F11 3.001 -3.867 1.851
H12 -4.087 1.176 0.300
H13 -2.575 0.234 0.524
H14 -3.780 -0.291 -0.709
H15 -1.260 1.313 -2.832
H16 -1.462 -0.209 -1.967
H17 0.051 2.189 -0.835
H18 0.266 -0.769 -0.482
H19 1.861 1.639 0.614
H20 3.250 0.109 1.793
H21 1.466 -2.256 0.613
H22 3.934 -2.208 2.470

Displacements:
C1 -0.001 -0.006 -0.012
C2 0.000 -0.014 0.031
O3 0.008 -0.009 0.027
C4 -0.003 -0.013 0.055
C5 0.012 0.008 -0.014
C6 0.014 0.039 0.006
C7 0.013 -0.007 -0.019
C8 0.001 0.020 -0.019
C9 -0.023 0.024 -0.009
C10 0.008 -0.001 -0.014
F11 0.025 -0.009 -0.011
H12 0.005 -0.001 -0.010
H13 0.019 0.004 -0.006
H14 -0.011 -0.023 -0.032
H15 -0.004 -0.015 0.005
H16 0.019 0.008 0.011
H17 0.002 -0.028 0.030
H18 0.008 0.034 -0.021
H19 -0.006 0.009 -0.006
H20 0.020 0.015 0.004
H21 -0.023 -0.041 0.006
H22 0.003 -0.021 -0.008

Forces:
C1 -0.376 -0.944 0.546
C2 0.119 0.553 -0.552
O3 0.055 -0.067 0.043
C4 0.276 0.962 -2.098
C5 -0.033 -0.358 0.633
C6 -0.441 -1.672 -0.578
C7 -0.148 2.089 -0.068
C8 1.035 -0.846 1.008
C9 0.774 -1.798 0.514
C10 -0.915 0.617 -0.626
F11 -0.176 0.332 -0.124
H12 -0.065 -0.101 0.024
H13 -0.374 -0.027 -0.238
H14 0.371 0.608 0.425
H15 -0.227 -0.378 1.087
H16 -0.107 -0.604 0.188
H17 0.111 1.225 -0.115
H18 0.099 0.198 0.150
H19 0.078 -0.354 -0.030
H20 -0.630 -0.268 -0.502
H21 0.409 0.631 0.256
H22 0.163 0.202 0.056

Work:
C1 0.000
C2 0.012
O3 -0.001
C4 0.064
C5 0.006
C6 0.037
C7 0.008
C8 0.018
C9 0.033
C10 0.000
F11 0.003
H12 0.000
H13 0.003
H14 0.016
H15 -0.006
H16 0.002
H17 0.019
H18 -0.002
H19 0.002
H20 0.009
H21 0.017
H22 0.002

Sum of the work: 0.242 eV. Energy above the relaxed shape: 0.243 eV